Bond lengths and angles of O=C(O)Cc1ncc2c(c1/N=C/[C@@H]1CCCCC[C@H]1S)SCC2 (computed, isolated molecules, atoms numbered as in the SMILES, hydrogens last):

bond	length (Å)
O1=C2	1.206
C2-O3	1.342
C2-C4	1.506
C4-C5	1.502
C5:N6	1.331
N6:C7	1.340
C7:C8	1.381
C8:C9	1.397
C9:C10	1.391
C10-N11	1.411
N11=C12	1.275
C12-C13	1.502
C13-C14	1.543
C14-C15	1.525
C15-C16	1.528
C16-C17	1.529
C17-C18	1.550
C18-C19	1.526
C19-S20	1.832
C9-S21	1.759
S21-C22	1.825
C22-C23	1.528
C10:C5	1.406
C19-C13	1.541
C23-C8	1.504
O3-H24	0.971
C4-H25	1.090
C4-H26	1.090
C7-H27	1.083
C12-H28	1.092
C13-H29	1.093
C14-H30	1.093
C14-H31	1.091
C15-H32	1.093
C15-H33	1.092
C16-H34	1.091
C16-H35	1.090
C17-H36	1.090
C17-H37	1.092
C18-H38	1.091
C18-H39	1.091
C19-H40	1.087
S20-H41	1.342
C22-H42	1.089
C22-H43	1.086
C23-H44	1.089
C23-H45	1.093

angle	value (degrees)
O1-C2-O3	123.2
O1-C2-C4	125.3
O3-C2-C4	111.4
C2-C4-C5	114.0
C4-C5-N6	116.7
C4-C5-C10	119.8
N6-C5-C10	123.4
C5-N6-C7	118.2
N6-C7-C8	123.1
C7-C8-C9	118.4
C7-C8-C23	127.8
C9-C8-C23	113.6
C8-C9-C10	119.6
C8-C9-S21	112.9